**Computed electron affinities of radicals (gas phase, 298.15 K, ±1.9 kJ/mol)**

{"radical": "C=C(C)C=NC[NH]", "anion": "C=C(C)C=NC[NH-]", "electron_affinity_kj_per_mol": 103}
{"radical": "CC(Br)C[CH]S(C)=O", "anion": "CC(Br)C[CH-]S(C)=O", "electron_affinity_kj_per_mol": 189}
{"radical": "[CH2]S(=O)CCC(C)Br", "anion": "[CH2-]S(=O)CCC(C)Br", "electron_affinity_kj_per_mol": 189}